Reaction enthalpies from bond strengths (computed, gas phase, 298.15 K, bond dissociation enthalpies in kJ/mol, ±2 kJ/mol):

COC(=O)c1ccco1 + CCl → C + COC(=O)c1ccc(Cl)o1; broken H-C in COC(=O)c1ccco1 501.1, C-Cl in CCl 349.7; formed H-C in C 438.0, C-Cl in COC(=O)c1ccc(Cl)o1 422.1; ΔH 850.8 - 860.1 = -9.3 kJ/mol